Calculated tautomeric equilibria (isolated molecules, 298.15 K, ±2 kJ/mol)

| tautomer A | tautomer B | ΔH (A to B) (kJ/mol) | ΔG (A to B) (kJ/mol) |
| --- | --- | --- | --- |
| NCC(N)=C(O)OCCc1ccccc1 | NCC(N)C(=O)OCCc1ccccc1 | -94.9 | -95.8 |
| NC=C(N)C(O)OCCc1ccccc1 | NCC(N)C(=O)OCCc1ccccc1 | -85.7 | -85.1 |
| N=C(CN)C(O)OCCc1ccccc1 | NCC(N)C(=O)OCCc1ccccc1 | -94.0 | -93.6 |
| N=CC(N)C(O)OCCc1ccccc1 | NCC(N)C(=O)OCCc1ccccc1 | -89.0 | -87.9 |
| C=C(O)OC=COCNC(C)=O | CC(=O)NCOC=COC(C)=O | -110.6 | -115.4 |
| C=C(O)OC=COCN=C(C)O | CC(=O)NCOC=COC(C)=O | -158.4 | -165.7 |
| C=C(O)NCOC=COC(=C)O | CC(=O)NCOC=COC(C)=O | -221.1 | -229.6 |
| C=C(O)NCOC=COC(C)=O | CC(=O)NCOC=COC(C)=O | -105.0 | -108.8 |
| Cc1ccc(C(F)C=[N+]([O-])O)cc1 | Cc1ccc(C(F)C[N+](=O)[O-])cc1 | -53.9 | -54.3 |
| C=C(O)OCNC(=O)C=CO | CC(=O)OCNC(=O)CC=O | -101.3 | -109.3 |
| C=C(O)OCN=C(O)C=CO | CC(=O)OCNC(=O)CC=O | -165.7 | -173.5 |
| CC(=O)OCNC(=O)C=CO | CC(=O)OCNC(=O)CC=O | 16.7 | 11.2 |
| CC(=O)OCN=C(O)C=CO | CC(=O)OCNC(=O)CC=O | -60.8 | -64.9 |
| C=C(O)OC1CCCC(CO)C1 | CC(=O)OC1CCCC(CO)C1 | -110.0 | -112.8 |
| Nc1ccc2[nH]c(F)nc2c1 | Nc1ccc2nc(F)[nH]c2c1 | -0.7 | -0.7 |
| CC(O)=Nc1cc2ccc(N(C)C)cc2o1 | CC(=O)Nc1cc2ccc(N(C)C)cc2o1 | -29.0 | -32.0 |
| CC(=O)N=C1Cc2ccc(N(C)C)cc2O1 | CC(=O)Nc1cc2ccc(N(C)C)cc2o1 | -24.5 | -25.7 |
| C=C(O)Nc1cc2ccc(N(C)C)cc2o1 | CC(=O)Nc1cc2ccc(N(C)C)cc2o1 | -99.8 | -101.3 |
| C=C(O)N=C1Cc2ccc(N(C)C)cc2O1 | CC(=O)Nc1cc2ccc(N(C)C)cc2o1 | -97.8 | -100.4 |
| O=S(=O)(NCC(F)(F)F)C1=CC=CC(=S)C1 | O=S(=O)(NCC(F)(F)F)c1cccc(S)c1 | -97.9 | -96.6 |